# Reaction energies, computed (gas phase, 298.15 K, ±3 kJ/mol)

| reaction | heat of reaction (kJ/mol) |
| --- | --- |
| O=Cc1nc2ccc(C(=O)O)cc2[nH]1 + methylamine (CN) → CN=Cc1nc2ccc(C(=O)O)cc2[nH]1 + water (O) | -35 |
| O=Cc1nc2ccc(C(=O)O)cc2[nH]1 + methanol (CO) → COC(=O)c1ccc2nc(C=O)[nH]c2c1 + water (O) | -21 |
| CC1C=CC(OC(F)(F)F)C=C1 + chlorine (ClCl) → CC1C=CC(Cl)(OC(F)(F)F)C=C1 + hydrogen chloride (Cl) | -114 |
| CC1C=CC(OC(F)(F)F)C=C1 + hydrogen ([H][H]) → CC1C=CC(OC(F)(F)F)CC1 | -119 |
| C#Cc1cccc(Cl)c1NC(C)=O + chlorine (ClCl) → C#Cc1ccc(Cl)c(Cl)c1NC(C)=O + hydrogen chloride (Cl) | -112 |
| C#Cc1cccc(Cl)c1NC(C)=O + hydrogen ([H][H]) → C=Cc1cccc(Cl)c1NC(C)=O | -173 |
| NCC=CCC1CC1 + water (O) → NCC(O)CCC1CC1 | -56 |
| NCC=CCC1CC1 + hydrogen bromide (Br) → NCC(Br)CCC1CC1 | -80 |
| NCCCc1cccc(CN)c1 + chlorine (ClCl) → NCc1cccc(CC(Cl)CN)c1 + hydrogen chloride (Cl) | -134 |
| NCCCc1cccc(CN)c1 + chlorine (ClCl) → NCCCc1cc(Cl)cc(CN)c1 + hydrogen chloride (Cl) | -125 |
| CP(C)OB(O)C1CN1 + chlorine (ClCl) → CP(C)OB(O)C1(Cl)CN1 + hydrogen chloride (Cl) | -120 |
| CP(C)OB(O)C1CN1 + chlorine (ClCl) → CP(CCl)OB(O)C1CN1 + hydrogen chloride (Cl) | -112 |